Calculated conformers (gas phase, atoms numbered as in the SMILES, hydrogens last, ±0.4 kJ/mol):

**C(=N\[C@@]12CCC[C@@H]1[C@@H]1CCCCO[C@@H]1N2)/c1ccsc1**

conformer: shape, relative energy (kJ/mol)
1: C1-N2-C3-C4 13°; N2-C1-C16-C17 -1°, 0.00
2: C1-N2-C3-C4 -59°; N2-C1-C16-C17 0°, 3.12
3: C1-N2-C3-C4 14°; N2-C1-C16-C17 -180°, 3.96
4: C1-N2-C3-C4 -57°; N2-C1-C16-C17 -1°, 13.15
5: C1-N2-C3-C4 -62°; N2-C1-C16-C17 178°, 17.45

**C(=N/[C@@]12CCC[C@H]1CCOC2)/[C@@]12CCCC[C@@H]1CCOC2**

1: C1-N2-C3-C4 91°; N2-C1-C12-C13 77°; N2 on C3 axial; C4 on C3 equatorial; C6 on C7 equatorial; C1 on C12 axial; C21 on C12 equatorial; C18 on C17 axial; C1 on C12 equatorial; C13 on C12 axial; C16 on C17 equatorial, 0.00
2: C1-N2-C3-C4 55°; N2-C1-C12-C13 41°; N2 on C3 axial; C4 on C3 equatorial; C6 on C7 equatorial; C1 on C12 axial; C21 on C12 equatorial; C18 on C17 axial; C1 on C12 equatorial; C13 on C12 axial; C16 on C17 equatorial, 1.25
3: C1-N2-C3-C4 56°; N2-C1-C12-C13 154°; N2 on C3 axial; C4 on C3 equatorial; C6 on C7 equatorial; C1 on C12 axial; C21 on C12 equatorial; C18 on C17 axial; C1 on C12 equatorial; C13 on C12 axial; C16 on C17 equatorial, 9.60

**C(=N/[C@@]12CCC[C@H]1CCOC2)/[C@]12CCCC[C@@H]1CCOC2**

1: C1-N2-C3-C4 89°; N2-C1-C12-C13 -52°, 0.00
2: C1-N2-C3-C4 91°; N2-C1-C12-C13 -42°, 3.24
3: C1-N2-C3-C4 54°; N2-C1-C12-C13 -80°, 17.79

**C(=N/[C@@]12CCC[C@H]1COC2)/c1ccc2nccnc2c1**

1: C1-N2-C3-C4 76°; N2-C1-C11-C12 176°, 0.00
2: C1-N2-C3-C4 77°; N2-C1-C11-C12 -5°, 0.16